Conformers (computed, gas phase, atoms numbered as in the SMILES, hydrogens last, ±0.004 eV)

O=C(O)/C=C/c1ccc(F)cc1

conformer: shape, energy above the lowest (eV)
- 1: O1-C2-O3-H13 0°; O1-C2-C4-C5 0°; C4-C5-C6-C7 0°, 0.000
- 2: O1-C2-O3-H13 0°; O1-C2-C4-C5 180°; C4-C5-C6-C7 -178°, 0.017
- 3: O1-C2-O3-H13 180°; O1-C2-C4-C5 0°; C4-C5-C6-C7 -179°, 0.241
- 4: O1-C2-O3-H13 172°; O1-C2-C4-C5 160°; C4-C5-C6-C7 -7°, 0.294

O=C(O)/C=C\c1ccc(F)cc1

- 1: O1-C2-O3-H13 0°; O1-C2-C4-C5 -2°; C4-C5-C6-C7 1°, 0.000
- 2: O1-C2-O3-H13 -1°; O1-C2-C4-C5 157°; C4-C5-C6-C7 -42°, 0.070
- 3: O1-C2-O3-H13 179°; O1-C2-C4-C5 -152°; C4-C5-C6-C7 -138°, 0.179